A relaxed molecule, calculated positions (Å). Atoms in the order of the SMILES, hydrogens last

Cc1ccc(N(C(=O)O)S(C)(=O)=O)cc1

{"atoms": ["C", "C", "C", "C", "C", "N", "C", "O", "O", "S", "C", "O", "O", "C", "C", "H", "H", "H", "H", "H", "H", "H", "H", "H", "H", "H"],
 "positions": [[0.866, 1.684, -3.647], [0.664, 0.992, -2.33], [0.617, -0.399, -2.255], [0.473, -1.049, -1.036], [0.364, -0.299, 0.125], [0.202, -0.966, 1.395], [1.286, -0.834, 2.324], [2.266, -0.225, 2.012], [1.139, -1.418, 3.501], [-1.326, -1.518, 1.73], [-2.245, -0.059, 2.083], [-1.237, -2.29, 2.938], [-1.858, -2.108, 0.554], [0.4, 1.089, 0.075], [0.551, 1.725, -1.149], [0.436, 1.108, -4.464], [0.408, 2.672, -3.646], [1.929, 1.812, -3.854], [0.697, -0.985, -3.161], [0.431, -2.126, -0.981], [0.296, -1.909, 3.538], [-3.264, -0.378, 2.288], [-2.216, 0.583, 1.207], [-1.81, 0.429, 2.95], [0.341, 1.663, 0.989], [0.589, 2.806, -1.185]]}